Relaxed molecules: calculated positions (Å); atoms in the order of the SMILES, hydrogens last

26
C9H14F2O
O 1.674 1.887 1.324
C 0.286 1.879 1.650
C -0.174 0.438 1.758
C -0.413 -0.308 0.441
C -1.608 0.255 -0.328
C -2.023 -0.685 -1.453
C -0.833 -1.172 -2.227
C 0.425 -1.018 -1.812
C 0.791 -0.358 -0.508
C 1.977 -1.047 0.128
F 1.672 -2.338 0.445
F 3.018 -1.097 -0.751
H 1.974 2.796 1.287
H 0.125 2.381 2.606
H -0.289 2.414 0.889
H 0.549 -0.095 2.379
H -1.117 0.429 2.311
H -0.653 -1.343 0.702
H -2.445 0.419 0.353
H -1.343 1.227 -0.752
H -2.720 -0.185 -2.127
H -2.561 -1.544 -1.042
H -1.019 -1.671 -3.170
H 1.240 -1.376 -2.426
H 1.136 0.662 -0.703
H 2.331 -0.550 1.027

Bonds of each atom but hydrogen, with their lengths:
O1: C2 1.426, H13 0.958
C2: O1 1.426, C3 1.516, H14 1.092, H15 1.094
C3: C2 1.516, C4 1.532, H16 1.092, H17 1.093
C4: C3 1.532, C5 1.529, C9 1.534, H18 1.094
C5: C4 1.529, C6 1.524, H19 1.091, H20 1.093
C6: C5 1.524, C7 1.501, H21 1.091, H22 1.094
C7: C6 1.501, C8 1.334, H23 1.083
C8: C7 1.334, C9 1.507, H24 1.081
C9: C4 1.534, C8 1.507, C10 1.512, H25 1.094
C10: C9 1.512, F11 1.364, F12 1.363, H26 1.087
F11: C10 1.364
F12: C10 1.363

Double bond: C7=C8

SMILES: OCC[C@H]1CCC=C[C@@H]1C(F)F

17
C3H8N2O3S
C -0.968 2.326 0.460
S -1.212 0.735 1.272
C 0.126 -0.269 0.534
N 0.237 -1.531 1.220
O 1.312 0.446 0.663
C -0.230 -0.550 -0.928
N 0.775 -1.464 -1.555
O 1.953 -1.118 -1.511
O 0.368 -2.484 -2.075
H -1.246 2.294 -0.591
H -1.621 3.029 0.971
H 0.065 2.638 0.575
H -0.642 -2.033 1.231
H 0.526 -1.363 2.176
H 1.957 0.020 0.080
H -1.188 -1.048 -1.015
H -0.211 0.370 -1.506

Bonds of each atom but hydrogen, with their lengths:
C1: S2 1.803, H10 1.088, H11 1.087, H12 1.085
S2: C1 1.803, C3 1.828
C3: S2 1.828, N4 1.441, O5 1.391, C6 1.531
N4: C3 1.441, H13 1.012, H14 1.013
O5: C3 1.391, H15 0.968
C6: C3 1.531, N7 1.496, H16 1.083, H17 1.087
N7: C6 1.496, O8 1.229, O9 1.215
O8: N7 1.229
O9: N7 1.215

Double bond: N7=O8

SMILES: CS[C@](N)(O)C[N+](=O)[O-]